## Electron affinities of radicals, calculated (gas phase, 298.15 K, ±0.5 kcal/mol)

| radical | anion | electron affinity (kcal/mol) |
| --- | --- | --- |
| CSC1([N]N)CC1 | CSC1([N-]N)CC1 | 16.6 |
| CSC1(N[NH])CC1 | CSC1(N[NH-])CC1 | 8.1 |
| CSC1C([N]O)C1NO | CSC1C([N-]O)C1NO | 27.3 |
| CSC1C(N[O])C1NO | CSC1C(N[O-])C1NO | 22.0 |
| CSC1CC(CC[O])C1 | CSC1CC(CC[O-])C1 | 46.1 |
| CSC1CC[C](C=O)S1 | CSC1CC[C-](C=O)S1 | 40.9 |